Isomers, calculated (gas phase, 298.15 K)

C6H13NO2 (±0.8 kJ/mol):

isomer	enthalpy above the lowest of these (kJ/mol)
NC[C@@H](CCO)[C@H]1CO1	0.0
NC[C@@H](CCO)[C@@H]1CO1	8.3

C2H5BN2O4 (±1.7 kJ/mol):

isomer	enthalpy above the lowest of these (kJ/mol)
O=[N+]([O-])/C=N/CB(O)O	4.5
O=[N+]([O-])C/N=C/B(O)O	0.0

C12H25F2N2O2PSSi (±1.3 kJ/mol):

isomer	enthalpy above the lowest of these (kJ/mol)
C[Si](C)(C)[C@@H](C(N)=O)[P@@]([C@H]1CC[C@](N)(F)CSC1)[C@@H](O)F	15.4
C[Si](C)(C)[C@@H](C(N)=O)[P@]([C@@H]1CC[C@@](N)(F)CSC1)[C@@H](O)F	2.1
C[Si](C)(C)[C@@H](C(N)=O)[P@@]([C@@H]1CC[C@@](N)(F)CSC1)[C@@H](O)F	0.0
C[Si](C)(C)[C@@H](C(N)=O)[P@]([C@@H]1CC[C@](N)(F)CSC1)[C@H](O)F	9.4

C17H25N5O2 (±1.4 kJ/mol):

isomer	enthalpy above the lowest of these (kJ/mol)
CC(=O)c1nc(CN)c(/N=C/[C@@]2(C(C)=O)CC[C@@H]3NCC[C@H]3C2)[nH]1	4.4
CC(=O)c1nc(CN)c(/N=C/[C@@]2(C(C)=O)CC[C@@H]3NCC[C@@H]3C2)[nH]1	0.0
CC(=O)c1nc(CN)c(/N=C/[C@@]2(C(C)=O)CC[C@H]3NCC[C@H]3C2)[nH]1	11.0
CC(=O)c1nc(CN)c(/N=C\[C@@]2(C(C)=O)CC[C@@H]3NCC[C@H]3C2)[nH]1	35.8

C7H9FO3S (±0.9 kJ/mol):

isomer	enthalpy above the lowest of these (kJ/mol)
C=C/C=C(\C(=O)CF)S(C)(=O)=O	0.0
C=C/C=C(/C(=O)CF)S(C)(=O)=O	1.2

C15H23BN2O4 (±1.3 kJ/mol):

isomer	enthalpy above the lowest of these (kJ/mol)
COB(O)c1cccc(O[C@@H]2CCNC[C@H](NC(C)=O)C2)c1	28.7
COB(O)c1cccc(O[C@@H]2CCNC[C@@H](NC(C)=O)C2)c1	0.0